Computed bond dissociation enthalpy by substituent (gas phase, 298.15 K, from a machine-learned potential, ±0.6 kcal/mol):

substituent: molecule, product, bond dissociation enthalpy (kcal/mol)
H: O=S(=O)(NCc1ccccc1)c1ccccc1, O=S(=O)(NCc1ccccc1)c1[c]cccc1 + [H], 114.3
methyl: Cc1cccc(S(=O)(=O)NCc2ccccc2)c1, Cc1cc[c]c(S(=O)(=O)NCc2ccccc2)c1 + [H], 114.7
bromo: O=S(=O)(NCc1ccccc1)c1cccc(Br)c1, O=S(=O)(NCc1ccccc1)c1[c]ccc(Br)c1 + [H], 115.0
mercapto: O=S(=O)(NCc1ccccc1)c1cccc(S)c1, O=S(=O)(NCc1ccccc1)c1[c]ccc(S)c1 + [H], 115.1
chloro: O=S(=O)(NCc1ccccc1)c1cccc(Cl)c1, O=S(=O)(NCc1ccccc1)c1[c]ccc(Cl)c1 + [H], 115.1
amino: Nc1cccc(S(=O)(=O)NCc2ccccc2)c1, Nc1cc[c]c(S(=O)(=O)NCc2ccccc2)c1 + [H], 115.4
hydroxy: O=S(=O)(NCc1ccccc1)c1cccc(O)c1, O=S(=O)(NCc1ccccc1)c1[c]ccc(O)c1 + [H], 115.5
fluoro: O=S(=O)(NCc1ccccc1)c1cccc(F)c1, O=S(=O)(NCc1ccccc1)c1[c]ccc(F)c1 + [H], 116.0

hydroxymethyl: NCCCCCO, NC[CH]CCCO + [H], 96.7
methylsulfonyl: CS(=O)(=O)CCCCN, CS(=O)(=O)CC[CH]CN + [H], 97.6
carbamoyl: NCCCCC(N)=O, NC[CH]CCC(N)=O + [H], 98.1
acetamido: CC(=O)NCCCCN, CC(=O)NCC[CH]CN + [H], 98.1
hydroxy: NCCCCO, NC[CH]CCO + [H], 98.2
amino: NCCCCN, NC[CH]CCN + [H], 98.5
methoxy: COCCCCN, COCC[CH]CN + [H], 98.7
methoxycarbonyl: COC(=O)CCCCN, COC(=O)CC[CH]CN + [H], 98.8
mercapto: NCCCCS, NC[CH]CCS + [H], 99.0
acetyl: CC(=O)CCCCN, CC(=O)CC[CH]CN + [H], 99.0
nitro: NCCCC[N+](=O)[O-], NC[CH]CC[N+](=O)[O-] + [H], 99.1
chloro: NCCCCCl, NC[CH]CCCl + [H], 99.1
cyclopropyl: NCCCCC1CC1, NC[CH]CCC1CC1 + [H], 99.1
methylthio: CSCCCCN, CSCC[CH]CN + [H], 99.1
fluoro: NCCCCF, NC[CH]CCF + [H], 99.1
H: CCCCN, CC[CH]CN + [H], 99.1
tert-butyl: CC(C)(C)CCCCN, CC(C)(C)CC[CH]CN + [H], 99.2
aminomethyl: NCCCCCN, NC[CH]CCCN + [H], 99.2
vinyl: C=CCCCCN, C=CCC[CH]CN + [H], 99.2
dimethylamino: CN(C)CCCCN, CN(C)CC[CH]CN + [H], 99.2
trifluoromethyl: NCCCCC(F)(F)F, NC[CH]CCC(F)(F)F + [H], 99.3
formyl: NCCCCC=O, NC[CH]CCC=O + [H], 99.3
isopropyl: CC(C)CCCCN, CC(C)CC[CH]CN + [H], 99.3
ethyl: CCCCCCN, CCCC[CH]CN + [H], 99.3
bromo: NCCCCBr, NC[CH]CCBr + [H], 99.3
ethynyl: C#CCCCCN, C#CCC[CH]CN + [H], 99.3
cyano: N#CCCCCN, N#CCC[CH]CN + [H], 99.3
acetoxy: CC(=O)OCCCCN, CC(=O)OCC[CH]CN + [H], 99.4
benzyl: NCCCCCc1ccccc1, NC[CH]CCCc1ccccc1 + [H], 99.4
phenyl: NCCCCc1ccccc1, NC[CH]CCc1ccccc1 + [H], 99.4
carboxy: NCCCCC(=O)O, NC[CH]CCC(=O)O + [H], 99.5